Computed conformers (isolated molecules, atoms numbered as in the SMILES, hydrogens last, from a machine-learned potential, ±0.1 kcal/mol):

C[C@]1(F)CC[C@@H](S)CC[C@H]1CSc1cnncn1:

| conformer | shape | energy above the lowest (kcal/mol) |
| --- | --- | --- |
| 1 | C5-C6-S7-H27 -51°; C9-C10-C11-S12 -73°; C10-C11-S12-C13 178°; C11-S12-C13-C14 -178° | 0.00 |
| 2 | C5-C6-S7-H27 -178°; C9-C10-C11-S12 -160°; C10-C11-S12-C13 81°; C11-S12-C13-C14 179° | 0.99 |
| 3 | C5-C6-S7-H27 171°; C9-C10-C11-S12 -65°; C10-C11-S12-C13 108°; C11-S12-C13-C14 -180° | 1.12 |
| 4 | C5-C6-S7-H27 64°; C9-C10-C11-S12 -52°; C10-C11-S12-C13 103°; C11-S12-C13-C14 177° | 1.84 |
| 5 | C5-C6-S7-H27 53°; C9-C10-C11-S12 -60°; C10-C11-S12-C13 -80°; C11-S12-C13-C14 -179° | 2.12 |

CC1(F)CCCC1:

| conformer | shape | energy above the lowest (kcal/mol) |
| --- | --- | --- |
| 1 | differs in other angles | 0.00 |
| 2 | differs in other angles | 1.29 |

C[C@]1(F)CCCC[C@H](F)OC1:

| conformer | shape | energy above the lowest (kcal/mol) |
| --- | --- | --- |
| 1 | differs in other angles | 0.00 |
| 2 | differs in other angles | 0.92 |
| 3 | differs in other angles | 3.82 |
| 4 | differs in other angles | 4.62 |

C[C@]1(F)CCCC[C@@H](F)OC1:

| conformer | shape | energy above the lowest (kcal/mol) |
| --- | --- | --- |
| 1 | differs in other angles | 0.00 |
| 2 | differs in other angles | 1.76 |
| 3 | differs in other angles | 1.78 |
| 4 | differs in other angles | 3.66 |
| 5 | differs in other angles | 4.84 |

C[C@]1(F)CCCCSCS1:

| conformer | shape | energy above the lowest (kcal/mol) |
| --- | --- | --- |
| 1 | differs in other angles | 0.00 |
| 2 | differs in other angles | 1.25 |
| 3 | differs in other angles | 1.48 |
| 4 | differs in other angles | 4.24 |

CC1(F)CCN(C(F)(F)F)CC1:

| conformer | shape | energy above the lowest (kcal/mol) |
| --- | --- | --- |
| 1 | C5-N6-C7-F8 64°; C1 on C2 equatorial; F3 on C2 axial; C7 on N6 equatorial | 0.00 |
| 2 | C5-N6-C7-F8 52°; C1 on C2 equatorial; F3 on C2 axial; C7 on N6 axial | 1.30 |
| 3 | C5-N6-C7-F8 -176°; C1 on C2 axial; F3 on C2 equatorial; C7 on N6 equatorial | 1.55 |
| 4 | C5-N6-C7-F8 70° | 6.05 |
| 5 | C5-N6-C7-F8 171° | 6.87 |